# Conformers, calculated (gas phase, atoms numbered as in the SMILES, hydrogens last, machine-learned potential, ±0.004 eV)

## c1cc2cnncc2cc1N[C@H]1CS[C@@H]2S[C@H]3CCC[C@]213

conformer,shape,ΔE (eV)
1,C9-C10-N11-C12 19°; C10-N11-C12-C13 69°,0.000
2,C9-C10-N11-C12 -11°; C10-N11-C12-C13 152°,0.009
3,C9-C10-N11-C12 -149°; C10-N11-C12-C13 65°,0.048

## c1cc2cnncc2nc1SCC1CCCC1

conformer,shape,ΔE (eV)
1,N9-C10-S11-C12 -6°; C10-S11-C12-C13 -78°; S11-C12-C13-C14 177°,0.000
2,N9-C10-S11-C12 -2°; C10-S11-C12-C13 -95°; S11-C12-C13-C14 58°,0.018
3,N9-C10-S11-C12 1°; C10-S11-C12-C13 179°; S11-C12-C13-C14 -180°,0.028
4,N9-C10-S11-C12 0°; C10-S11-C12-C13 105°; S11-C12-C13-C14 -58°,0.031
5,N9-C10-S11-C12 1°; C10-S11-C12-C13 -179°; S11-C12-C13-C14 69°,0.051

## c1cc2cnnnc2c2c1CCSCC2

conformer,shape,ΔE (eV)
1,differs in other angles,0.000
2,differs in other angles,0.095

## c1cc2conc2c2c1NCCC2

conformer,shape,ΔE (eV)
1,differs in other angles,0.000
2,differs in other angles,0.042

## c1cc2csc(/N=N/[C@H]3CC[C@@H]4CC[C@@H]43)c2nn1

conformer,shape,ΔE (eV)
1,S5-C6-N7-N8 -1°; N7-N8-C9-C10 128°,0.000
2,S5-C6-N7-N8 -1°; N7-N8-C9-C10 -102°,0.016
3,S5-C6-N7-N8 -155°; N7-N8-C9-C10 119°,0.153
4,S5-C6-N7-N8 -154°; N7-N8-C9-C10 -104°,0.221

## c1cc2n[nH]c(CCCc3ncn[nH]3)c2cn1

conformer,shape,ΔE (eV)
1,N5-C6-C7-C8 -88°; C6-C7-C8-C9 58°; C7-C8-C9-C10 58°; C8-C9-C10-N11 -82°; hydrogen bond N5-H···N11 2.04 Å,0.000
2,N5-C6-C7-C8 -61°; C6-C7-C8-C9 134°; C7-C8-C9-C10 -68°; C8-C9-C10-N11 -7°; hydrogen bond N5-H···N11 2.08 Å,0.140
3,N5-C6-C7-C8 -73°; C6-C7-C8-C9 -57°; C7-C8-C9-C10 -61°; C8-C9-C10-N11 -38°,0.175
4,N5-C6-C7-C8 -90°; C6-C7-C8-C9 95°; C7-C8-C9-C10 -70°; C8-C9-C10-N11 86°; hydrogen bond N5-H···N11 2.08 Å,0.213